Calculated tautomers (isolated molecules, 298.15 K, ±1.9 kJ/mol)

tautomer A,tautomer B,ΔH (A to B) (kJ/mol),ΔG (A to B) (kJ/mol),B at equilibrium (%)
NC(Cl)=C(O)OC=[N+]([O-])O,NC(Cl)C(=O)OC[N+](=O)[O-],-165.1,-165.0,>99
N=C(Cl)C(O)OC=[N+]([O-])O,NC(Cl)C(=O)OC[N+](=O)[O-],-129.1,-130.3,>99
NC(Cl)=C(O)OC[N+](=O)[O-],NC(Cl)C(=O)OC[N+](=O)[O-],-106.6,-105.6,>99
NC(Cl)C(=O)OC=[N+]([O-])O,NC(Cl)C(=O)OC[N+](=O)[O-],-70.1,-68.2,>99
NC(Cl)=C(O)OCc1ccccc1,NC(Cl)C(=O)OCc1ccccc1,-108.9,-107.1,>99
N=C(Cl)C(O)OCc1ccccc1,NC(Cl)C(=O)OCc1ccccc1,-78.6,-78.6,>99